# Calculated conformers (isolated molecules, atoms numbered as in the SMILES, hydrogens last, ±0.1 kcal/mol)

## CC(=O)CC=C=CS(C)(=O)=O

conformer: shape, relative energy (kcal/mol)
1: C1-C2-C4-C5 82°; C2-C4-C5-C6 44°; C6-C7-S8-C9 106°, 0.00
2: C1-C2-C4-C5 170°; C2-C4-C5-C6 -135°; C6-C7-S8-C9 -107°, 0.40
3: C1-C2-C4-C5 172°; C2-C4-C5-C6 104°; C6-C7-S8-C9 -19°, 0.67
4: C1-C2-C4-C5 90°; C2-C4-C5-C6 11°; C6-C7-S8-C9 -93°, 1.02
5: C1-C2-C4-C5 -103°; C2-C4-C5-C6 117°; C6-C7-S8-C9 104°, 1.48

## CP(C)C[C@@H](F)c1ccc(C#N)cc1

1: C1-P2-C4-C5 -166°; P2-C4-C5-F6 177°; C4-C5-C7-C8 101°, 0.00
2: C1-P2-C4-C5 -86°; P2-C4-C5-F6 62°; C4-C5-C7-C8 80°, 0.74
3: C1-P2-C4-C5 -94°; P2-C4-C5-F6 -67°; C4-C5-C7-C8 80°, 1.21
4: C1-P2-C4-C5 -78°; P2-C4-C5-F6 170°; C4-C5-C7-C8 96°, 1.31
5: C1-P2-C4-C5 -171°; P2-C4-C5-F6 -58°; C4-C5-C7-C8 74°, 1.34

## CO[C@H]1C=C[C@@H](C(F)(F)F)C=C1

1: C1-O2-C3-C4 -63°; C5-C6-C7-F8 -58°, 0.00
2: C1-O2-C3-C4 158°; C5-C6-C7-F8 -177°, 1.57

## c1ccc(-c2cc(C3CC3)n[nH]2)cc1

1: C3-C4-C5-C6 151°; C6-C7-C8-C9 -143°, 0.00
2: C3-C4-C5-C6 26°; C6-C7-C8-C9 34°, 0.27
3: C3-C4-C5-C6 177°; C6-C7-C8-C9 37°, 0.63